Computed conformers of C#Cc1nc2c(o1)N[C@H](/C=N/O)[C@H]1S[C@H]([P@](C)CC=O)C[C@H]21 (gas phase, atoms numbered as in the SMILES, hydrogens last, ±0.4 kJ/mol)

conformer	shape	energy above the lowest (kJ/mol)
1	N8-C9-C10-N11 -10°; C10-N11-O12-H27 -180°; S14-C15-P16-C17 56°; C15-P16-C18-C19 -80°; P16-C18-C19-O20 110°	0.00
2	N8-C9-C10-N11 -11°; C10-N11-O12-H27 -179°; S14-C15-P16-C17 163°; C15-P16-C18-C19 42°; P16-C18-C19-O20 89°	1.41
3	N8-C9-C10-N11 -10°; C10-N11-O12-H27 -179°; S14-C15-P16-C17 170°; C15-P16-C18-C19 58°; P16-C18-C19-O20 -86°	3.29
4	N8-C9-C10-N11 -10°; C10-N11-O12-H27 -179°; S14-C15-P16-C17 168°; C15-P16-C18-C19 177°; P16-C18-C19-O20 -101°	3.64
5	N8-C9-C10-N11 -10°; C10-N11-O12-H27 -179°; S14-C15-P16-C17 -72°; C15-P16-C18-C19 -70°; P16-C18-C19-O20 98°	6.00